## Computed geometry of C=CC(=O)OCOc1ccccc1, C10H10O3 (isolated molecules, Å, at the energy minimum)

23
C=CC(=O)OCOc1ccccc1
H 3.019 0.202 3.446
C -2.323 2.384 -3.109
C 2.519 -0.187 2.570
H -3.101 2.868 -2.537
C 2.581 -1.374 0.486
H 0.576 0.543 3.162
C -2.118 0.748 -1.315
H 4.303 -1.038 1.722
C 1.211 -1.177 0.317
H 0.725 -1.532 -0.578
C 1.155 0.010 2.421
C 3.240 -0.885 1.604
O -2.976 1.188 -0.598
O -0.848 -0.247 1.248
H 3.132 -1.906 -0.277
H -1.301 -1.949 0.191
O -1.370 -0.348 -1.017
C -1.724 1.294 -2.632
H -2.044 2.803 -4.064
C 0.502 -0.491 1.297
C -1.590 -0.904 0.275
H -0.938 0.780 -3.165
H -2.631 -0.784 0.552

Rotational constants (GHz): 1.855, 0.388, 0.364